Boat cut from silver, Ag30, computed:

Root-mean-square spreads of the atoms along three axes (Å): as cut 4.3 × 2.8 × 1.0, relaxed 3.0 × 2.4 × 1.4

Energy released: 7.1 eV, error not measured

Chair cut from calcium oxide, Ca26O26:

Root-mean-square spreads of the atoms along three axes (Å): as cut 4.1 × 3.5 × 3.2, relaxed 2.9 × 2.5 × 2.0

Energy released: 51.8 eV, ±2%

Cross cut from silver chloride, Ag24Cl24:

Root-mean-square spreads of the atoms along three axes (Å): as cut 3.6 × 3.4 × 3.3, relaxed 3.4 × 3.2 × 2.1

Energy released: 20.4 eV, ±2%